# Tautomeric equilibria, computed (gas phase, 298.15 K, machine-learned potential, ±0.02 eV)

{"tautomer_a": "CC(=O)ON1CCC(C(C)(C)C)C1", "tautomer_b": "C=C(O)ON1CCC(C(C)(C)C)C1", "delta_h_a_to_b_ev": 0.930, "delta_g_a_to_b_ev": 0.990}
{"tautomer_a": "CC(=O)Nc1c[nH]c2cc(N)ccc12", "tautomer_b": "CC(O)=Nc1c[nH]c2cc(N)ccc12", "delta_h_a_to_b_ev": 0.487, "delta_g_a_to_b_ev": 0.514}
{"tautomer_a": "CC(=O)Nc1c[nH]c2cc(N)ccc12", "tautomer_b": "C=C(O)Nc1c[nH]c2cc(N)ccc12", "delta_h_a_to_b_ev": 1.105, "delta_g_a_to_b_ev": 1.121}
{"tautomer_a": "CC(=O)Oc1cc(B(O)O)[nH]n1", "tautomer_b": "CC(=O)Oc1cc(B(O)O)n[nH]1", "delta_h_a_to_b_ev": 0.039, "delta_g_a_to_b_ev": 0.053}
{"tautomer_a": "CC(=O)Oc1cc(B(O)O)[nH]n1", "tautomer_b": "C=C(O)Oc1cc(B(O)O)n[nH]1", "delta_h_a_to_b_ev": 1.189, "delta_g_a_to_b_ev": 1.205}
{"tautomer_a": "CC(=O)Oc1cc(B(O)O)[nH]n1", "tautomer_b": "C=C(O)Oc1cc(B(O)O)[nH]n1", "delta_h_a_to_b_ev": 1.026, "delta_g_a_to_b_ev": 1.068}